Reaction enthalpies from bond strengths, computed (isolated molecules, 298.15 K, bond dissociation enthalpies in kJ/mol, machine-learned potential, ±2 kJ/mol)

C=COC(C=C)C=CS(C)(=O)=O + C -> CC=CS(C)(=O)=O + C=CCOC=C
Broken: C-C in C=COC(C=C)C=CS(C)(=O)=O 354, C-H in C 438
Formed: C-C in CC=CS(C)(=O)=O 431, C-H in C=CCOC=C 347
ΔH = 792 - 778 = 14 kJ/mol